Geometry (computed, isolated molecules, Å, at the energy minimum)

**[O-]/[O+]=C\c1ccco1, C5H4O3**

Rotational constants (GHz): 5.807, 1.517, 1.203

12
C5H4O3
O -1.649 1.203 1.957
O -1.817 -0.145 2.011
C -1.136 -0.845 1.185
C -0.238 -0.319 0.237
C 0.190 0.941 -0.117
C 1.118 0.754 -1.173
C 1.191 -0.588 -1.386
O 0.380 -1.262 -0.546
H -1.309 -1.908 1.269
H -0.146 1.847 0.347
H 1.662 1.512 -1.707
H 1.754 -1.190 -2.076

**CC(=O)[C@]1(N)CCc2cn(C(C)(C)C)cc21, C13H20N2O**

Rotational constants (GHz): 0.989, 0.327, 0.304

36
C13H20N2O
C -2.899 -1.006 -1.801
C -2.678 0.478 -1.657
O -3.574 1.217 -1.313
C -1.267 1.021 -1.911
N -1.365 2.461 -2.070
C -0.581 0.373 -3.155
C 0.265 -0.837 -2.691
C 0.480 -0.523 -1.240
C 1.227 -0.925 -0.160
N 0.838 -0.161 0.922
C 1.376 -0.225 2.293
C 2.482 -1.268 2.370
C 0.250 -0.611 3.248
C 1.947 1.142 2.666
C -0.152 0.713 0.534
C -0.378 0.505 -0.805
H -2.148 -1.560 -1.239
H -3.894 -1.251 -1.442
H -2.811 -1.295 -2.848
H -2.151 2.802 -1.529
H -0.522 2.904 -1.732
H -1.297 0.128 -3.939
H 0.077 1.144 -3.554
H 1.187 -0.924 -3.265
H -0.282 -1.774 -2.817
H 1.996 -1.668 -0.068
H 3.309 -1.021 1.705
H 2.112 -2.262 2.123
H 2.863 -1.294 3.389
H -0.558 0.119 3.220
H 0.629 -0.662 4.269
H -0.159 -1.584 2.978
H 2.733 1.427 1.968
H 1.176 1.910 2.648
H 2.367 1.105 3.671
H -0.598 1.398 1.233

**OC[C@]1(Br)C[C@H](/C=C\c2ccccn2)NCS1, C12H15BrN2OS**

Rotational constants (GHz): 0.554, 0.208, 0.182

32
C12H15BrN2OS
O -1.241 0.881 3.843
C -1.596 -0.330 3.217
C -1.902 -0.129 1.732
Br -2.259 -1.960 1.042
C -0.726 0.452 0.970
C -0.934 0.547 -0.549
C 0.094 1.465 -1.147
C 1.337 1.164 -1.552
C 2.003 -0.142 -1.516
C 3.192 -0.320 -2.235
C 3.822 -1.553 -2.213
C 3.252 -2.581 -1.472
C 2.074 -2.316 -0.785
N 1.458 -1.134 -0.793
N -2.277 1.013 -0.930
C -2.917 1.826 0.057
S -3.373 0.908 1.593
H -1.985 1.483 3.732
H -0.739 -0.995 3.308
H -2.457 -0.801 3.699
H 0.155 -0.165 1.142
H -0.528 1.439 1.395
H -0.804 -0.452 -0.959
H -0.234 2.492 -1.268
H 1.927 1.961 -1.988
H 3.602 0.504 -2.802
H 4.739 -1.710 -2.762
H 3.706 -3.559 -1.421
H 1.599 -3.088 -0.192
H -2.863 0.220 -1.155
H -2.268 2.657 0.326
H -3.858 2.224 -0.316

**OC[C@]1(Br)C[C@@H](/C=C\c2ccccn2)NCS1, C12H15BrN2OS**

Rotational constants (GHz): 0.623, 0.186, 0.169

32
C12H15BrN2OS
O 1.063 2.082 0.214
C 1.950 1.666 1.218
C 1.288 0.737 2.241
Br 2.782 0.204 3.452
C 0.755 -0.557 1.604
C -0.716 -0.480 1.180
C -1.062 -1.683 0.354
C -1.005 -1.836 -0.977
C -0.607 -0.881 -2.017
C -0.925 -1.189 -3.346
C -0.575 -0.314 -4.359
C 0.091 0.858 -4.026
C 0.379 1.087 -2.688
N 0.052 0.247 -1.700
N -1.571 -0.481 2.383
C -0.976 0.155 3.539
S 0.021 1.627 3.150
H 0.764 1.306 -0.290
H 2.813 1.134 0.805
H 2.312 2.560 1.725
H 0.864 -1.390 2.298
H 1.371 -0.785 0.733
H -0.865 0.430 0.600
H -1.396 -2.532 0.939
H -1.318 -2.797 -1.368
H -1.446 -2.110 -3.565
H -0.816 -0.541 -5.388
H 0.387 1.575 -4.775
H 0.902 1.984 -2.382
H -2.436 -0.009 2.157
H -1.756 0.472 4.226
H -0.325 -0.541 4.066

**C[C@H](c1cccnn1)c1ncsc1[C@](N)(Cl)Cc1ccncc1, C16H16ClN5S**

Rotational constants (GHz): 0.299, 0.198, 0.164

39
C16H16ClN5S
C -0.353 -2.169 0.139
C 0.412 -0.886 0.445
C 1.534 -1.073 1.447
C 1.551 -2.098 2.397
C 2.612 -2.133 3.272
C 3.586 -1.146 3.137
N 3.529 -0.182 2.224
N 2.496 -0.149 1.385
C -0.501 0.188 0.983
N -1.384 -0.191 1.970
C -2.098 0.823 2.360
S -1.741 2.311 1.599
C -0.535 1.521 0.655
C 0.176 2.278 -0.434
N 1.399 1.685 -0.782
Cl 0.427 4.036 0.203
C -0.716 2.467 -1.675
C -1.212 1.157 -2.221
C -0.448 0.384 -3.091
C -0.954 -0.828 -3.546
N -2.149 -1.314 -3.197
C -2.877 -0.568 -2.363
C -2.458 0.655 -1.854
H -1.056 -1.992 -0.673
H 0.335 -2.954 -0.172
H -0.920 -2.511 1.002
H 0.869 -0.517 -0.469
H 0.754 -2.824 2.437
H 2.697 -2.890 4.037
H 4.452 -1.112 3.783
H -2.850 0.759 3.132
H 1.928 2.265 -1.417
H 1.965 1.394 0.011
H -0.128 2.999 -2.424
H -1.559 3.099 -1.402
H 0.530 0.715 -3.410
H -0.374 -1.438 -4.226
H -3.844 -0.969 -2.086
H -3.096 1.207 -1.177

**C[C@H](c1cccnn1)c1ncsc1[C@@](N)(Cl)Cc1ccncc1, C16H16ClN5S**

Rotational constants (GHz): 0.304, 0.216, 0.172

39
C16H16ClN5S
C 0.315 -0.107 -3.589
C 0.111 0.213 -2.108
C 1.353 0.800 -1.479
C 2.598 0.161 -1.537
C 3.652 0.775 -0.904
C 3.392 1.982 -0.254
N 2.195 2.553 -0.222
N 1.172 1.956 -0.839
C -0.308 -1.016 -1.342
N 0.473 -2.143 -1.464
C 0.018 -3.097 -0.701
S -1.375 -2.715 0.209
C -1.370 -1.140 -0.477
C -2.338 -0.066 -0.045
N -2.874 0.601 -1.179
Cl -3.699 -0.895 0.919
C -1.696 0.967 0.893
C -1.021 0.386 2.103
C 0.312 -0.017 2.059
C 0.895 -0.560 3.197
N 0.255 -0.722 4.357
C -1.018 -0.322 4.396
C -1.690 0.231 3.313
H -0.618 -0.464 -4.023
H 1.065 -0.884 -3.723
H 0.629 0.787 -4.126
H -0.669 0.962 -2.007
H 2.700 -0.787 -2.046
H 4.644 0.348 -0.899
H 4.169 2.522 0.268
H 0.470 -4.075 -0.640
H -3.511 1.335 -0.902
H -3.359 -0.044 -1.788
H -0.966 1.516 0.294
H -2.479 1.663 1.199
H 0.896 0.096 1.156
H 1.930 -0.877 3.177
H -1.528 -0.450 5.343
H -2.724 0.530 3.413